# Bonds broken and formed (calculated, isolated molecules, 298.15 K, bond dissociation enthalpies in kJ/mol, ±3 kJ/mol)

CC(=O)OOCc1ccc(F)cc1 + ClCl -> CC(=O)OOCc1ccc(F)cc1Cl + Cl: ΔH -118.9 kJ/mol
  broken: C-H in CC(=O)OOCc1ccc(F)cc1 472.6, Cl-Cl in ClCl 242.0
  formed: C-Cl in CC(=O)OOCc1ccc(F)cc1Cl 402.4, H-Cl in Cl 431.1

CC(=O)OOCc1ccc([N+](=O)[O-])cc1 + C -> CC(=O)OOCc1ccc(C)cc1 + O=[NH+][O-]: ΔH 18.7 kJ/mol
  broken: C-N in CC(=O)OOCc1ccc([N+](=O)[O-])cc1 307.5, C-H in C 438.0
  formed: C-C in CC(=O)OOCc1ccc(C)cc1 432.3, N-H in O=[NH+][O-] 294.5

CCCC(=O)OOC + [H][H] -> C + CCCC(=O)OO: ΔH -96.3 kJ/mol
  broken: C-O in CCCC(=O)OOC 310.7, H-H in [H][H] 435.4
  formed: C-H in C 438.0, O-H in CCCC(=O)OO 404.4